Geometry and vibrations of [N-]=[N+]=N/C=C\c1ccco1, C6H5N3O (computed, gas phase, Å, at the energy minimum)

Harmonic vibrations (cm^-1): 50, 95, 97, 200, 218, 291, 483, 539, 566, 607, 671, 674, 744, 756, 763, 830, 886, 901, 932, 945, 1028, 1036, 1113, 1172, 1220, 1241, 1276, 1313, 1405, 1445, 1531, 1615, 1685, 2183, 3182, 3213, 3263, 3285, 3293
Zero-point energy: 2.898 eV
Entropy at 298.15 K (vibrations below 60 cm^-1 counted as 60): 385.6 J/(mol K)
Rotational constants (GHz): 4.684, 0.646, 0.568

15
[N-]=[N+]=N/C=C\c1ccco1
N 0.9061 0.5414 -3.2734
C 1.1611 -0.7124 -0.0422
O -0.0096 -0.6908 2.0148
N 1.1091 0.7789 -4.3622
C -1.8168 0.5725 1.6757
H -2.7395 1.0948 1.8536
C -1.1322 -0.1764 2.5753
N 0.5596 0.3641 -2.0988
C 0.0251 -0.2577 0.7168
H -1.3006 -0.4294 3.6053
C -1.0663 0.5232 0.4629
H 1.8663 -1.3353 0.4883
H 2.3080 -0.8293 -1.8132
H -1.2936 0.9961 -0.4743
C 1.4233 -0.4396 -1.3285